Bond strengths of C=COC(C=CCC#N)CO, calculated (isolated molecules, 298.15 K, ±2 kJ/mol):

bond,radicals formed,bond dissociation enthalpy (kJ/mol)
C-O,C=C[O] + N#CCC=C[CH]CO,229
C-C,C=CO[CH]C=CCC#N + [CH2]O,306
C-H,C=COC(C=C[CH]C#N)CO + [H] (hydrogen atom),341
C-H,C=CO[C](C=CCC#N)CO + [H] (hydrogen atom),360
C-C,[CH]=CC(CO)OC=C + [CH2]C#N,398
C-H,C=COC([CH]O)C=CCC#N + [H] (hydrogen atom),403
C-O,[CH2]C(C=CCC#N)OC=C + [OH] (hydroxyl radical),405
C-C,C=CO[CH]CO + [CH]=CCC#N,423
C-O,[CH]=C (vinyl radical) + N#CCC=CC([O])CO,423
C-C,[CH2]C=CC(CO)OC=C + [C]#N,446
O-H,C=COC(C=CCC#N)C[O] + [H] (hydrogen atom),449
C-H,C=[C]OC(C=CCC#N)CO + [H] (hydrogen atom),459
C-H,C=COC([C]=CCC#N)CO + [H] (hydrogen atom),464
C-H,C=COC(C=[C]CC#N)CO + [H] (hydrogen atom),467
C-H,[CH]=COC(C=CCC#N)CO + [H] (hydrogen atom),473